Isomers, computed (gas phase, 298.15 K):

C11H18ClNO (±1 kJ/mol):

{"isomer": "CO[C@H]1CC[C@]2(Cl)CC[C@H]3CC[C@@]32N1", "relative_enthalpy_kj_per_mol": 258.4}
{"isomer": "CO[C@H]1CC[C@]2(Cl)CC[C@@H]3CC[C@]32N1", "relative_enthalpy_kj_per_mol": 99.4}
{"isomer": "CO[C@H]1CC[C@]2(Cl)CC[C@@H]3CC[C@@]32N1", "relative_enthalpy_kj_per_mol": 14.2}
{"isomer": "CO[C@H]1CC[C@]2(Cl)CC[C@H]3CC[C@]32N1", "relative_enthalpy_kj_per_mol": 0.0}

C8H11ClO2 (±0.9 kJ/mol):

{"isomer": "C=CO[C@H](/C=C/CCl)[C@@H]1CO1", "relative_enthalpy_kj_per_mol": 3.1}
{"isomer": "C=CO[C@H](/C=C\\CCl)[C@H]1CO1", "relative_enthalpy_kj_per_mol": 0.6}
{"isomer": "C=CO[C@H](/C=C/CCl)[C@H]1CO1", "relative_enthalpy_kj_per_mol": 0.5}
{"isomer": "C=CO[C@H](/C=C\\CCl)[C@@H]1CO1", "relative_enthalpy_kj_per_mol": 0.0}

C11H14O5 (±3 kJ/mol):

{"isomer": "O=C(OCCCO)OCOc1ccccc1", "relative_enthalpy_kj_per_mol": 64.6}
{"isomer": "COc1ccc(C(O)(O)CCC(=O)O)cc1", "relative_enthalpy_kj_per_mol": 0.0}